## Electron affinities of radicals (calculated, gas phase, 298.15 K, machine-learned potential, ±2 kJ/mol)

radical: anion | electron affinity (kJ/mol)
CC(C)(C)c1cscc1C([O])=O: CC(C)(C)c1cscc1C(=O)[O-] | 355.2
CC(C)(C)c1cscc1C([NH])=O: CC(C)(C)c1cscc1C([NH-])=O | 300.1
CC(C)(C)c1cscc1C[O]: CC(C)(C)c1cscc1C[O-] | 226.3
CC(C)(C)c1cscc1[NH]: CC(C)(C)c1cscc1[NH-] | 144.5
[CH2]S(=O)(=O)c1cscc1C(C)(C)C: [CH2-]S(=O)(=O)c1cscc1C(C)(C)C | 236.8